Bonds broken and formed (calculated, gas phase, 298.15 K, bond dissociation enthalpies in kJ/mol, ±2 kJ/mol)

C=Cc1coc(SC)n1 + OO -> CSc1nc(O)co1 + C=CO
Broken: C-C in C=Cc1coc(SC)n1 521, O-O in OO 210
Formed: C-O in CSc1nc(O)co1 492, C-O in C=CO 459
ΔH = 731 - 951 = -220 kJ/mol

C=CC=CC(=O)C(C)=O + N -> C=CN + C=CC(=O)C(C)=O
Broken: C-C in C=CC=CC(=O)C(C)=O 492, N-H in N 449
Formed: C-N in C=CN 427, C-H in C=CC(=O)C(C)=O 465
ΔH = 941 - 892 = 49 kJ/mol

CCOCC(C)C + N -> CC(C)COCCN + [H][H]
Broken: C-H in CCOCC(C)C 429, N-H in N 449
Formed: C-N in CC(C)COCCN 365, H-H in [H][H] 435
ΔH = 878 - 800 = 78 kJ/mol

OCCc1ccc[nH]1 + [H][H] -> CCc1ccc[nH]1 + O
Broken: C-O in OCCc1ccc[nH]1 403, H-H in [H][H] 435
Formed: C-H in CCc1ccc[nH]1 423, O-H in O 496
ΔH = 838 - 919 = -81 kJ/mol

O=C1CCCCN1CO + N -> NCO + O=C1CCCCN1
Broken: C-N in O=C1CCCCN1CO 399, N-H in N 449
Formed: C-N in NCO 369, N-H in O=C1CCCCN1 450
ΔH = 848 - 819 = 29 kJ/mol